**Calculated bonds broken and formed (isolated molecules, 298.15 K, bond dissociation enthalpies in kcal/mol, from a machine-learned potential, ±0.5 kcal/mol)**

CCCC#CCC#N + Cl → CCCC#CCCl + C#N; broken C-C in CCCC#CCC#N 105.8, Cl-H in Cl 103.0; formed C-Cl in CCCC#CCCl 70.2, C-H in C#N 126.3; ΔH 208.8 - 196.5 = 12.3 kcal/mol

Sc1ccc(Cl)o1 + Cl → Sc1cc(Cl)c(Cl)o1 + [H][H]; broken C-H in Sc1ccc(Cl)o1 121.1, Cl-H in Cl 103.0; formed C-Cl in Sc1cc(Cl)c(Cl)o1 101.1, H-H in [H][H] 104.1; ΔH 224.1 - 205.2 = 18.9 kcal/mol